Calculated positions (pm) and forces (nN, ±0.014), a distorted molecule. Atoms in the order of the SMILES, hydrogens last

Nc1ccc([C@@H]2CC[C@H](CCl)C2)cc1

Energy above the relaxed shape: 72 zJ

atom x y z Fx Fy Fz
N1 190.5 260.9 -384.5 -0.254 2.692 -2.994
C2 138.4 175.9 -290.1 0.895 -0.995 -0.934
C3 63.6 219.5 -185.5 -1.361 4.149 0.754
C4 18.8 136.5 -87.2 -1.056 -0.577 1.071
C5 43.6 0.2 -87.3 1.470 0.588 -2.429
C6 -5.6 -92.7 12.7 0.484 -1.129 3.860
C7 -156.3 -99.1 29.9 -0.510 -2.446 -1.930
C8 -176.8 -178.4 157.3 -0.901 3.500 2.911
C9 -60.4 -138.7 254.3 1.266 1.302 -2.576
C10 -99.6 -60.8 376.9 0.503 0.132 0.224
Cl11 -191.9 87.4 336.0 -0.142 -0.150 0.163
C12 37.0 -58.1 162.0 -0.148 -0.560 -1.257
C13 120.5 -44.8 -194.2 1.484 -0.327 -1.137
C14 169.7 42.6 -293.2 -0.038 -2.629 0.544
H15 137.3 349.3 -398.2 1.048 -1.827 0.430
H16 209.0 218.1 -476.4 -0.282 0.503 1.514
H17 38.9 328.0 -182.0 0.199 -1.386 0.190
H18 -42.3 177.6 -9.9 -0.421 0.471 0.756
H19 36.1 -193.4 -8.9 -0.711 0.656 0.074
H20 -199.2 -0.6 38.8 -0.074 0.636 0.053
H21 -203.0 -150.4 -57.9 0.307 0.814 1.020
H22 -272.4 -151.5 205.7 0.375 -0.331 -0.429
H23 -175.9 -281.6 146.4 0.044 -3.011 -0.982
H24 -6.0 -226.1 287.2 -0.095 -0.627 0.421
H25 -160.8 -122.8 440.5 -0.531 0.146 0.444
H26 -12.2 -26.2 433.7 -0.396 -0.271 -0.346
H27 24.4 48.8 176.2 -0.282 0.309 0.089
H28 143.1 -78.0 178.7 -0.154 -0.300 0.152
H29 152.1 -149.9 -201.5 -0.568 0.710 0.208
H30 233.0 4.0 -372.6 -0.155 -0.040 0.141